Bond dissociation enthalpies, calculated (gas phase, 298.15 K, some bonds left out, ±2 kJ/mol)

**C=CCCC(=O)C=C(O)C#CC**

bond	radicals formed	bond dissociation enthalpy (kJ/mol)
C-C	[C]#CC(O)=CC(=O)CCC=C + methyl radical, [CH3]	534.7
C-H	C=CCCC(=O)[C]=C(O)C#CC + hydrogen atom, [H]	488.4
C-H	[CH]=CCCC(=O)C=C(O)C#CC + hydrogen atom, [H]	464.4
C-C	C=CCC[C]=O + [CH]=C(O)C#CC	456.6
C-H	C=[C]CCC(=O)C=C(O)C#CC + hydrogen atom, [H]	451.6
C-O	C=CCCC(=O)C=[C]C#CC + hydroxyl radical, [OH]	448.4
C-C	vinyl radical, [CH]=C + [CH2]CC(=O)C=C(O)C#CC	419.6
O-H	C=CCCC(=O)C=C([O])C#CC + hydrogen atom, [H]	399.3
C-H	C=CC[CH]C(=O)C=C(O)C#CC + hydrogen atom, [H]	383.6
C-C	[CH2]CC=C + CC#CC(O)=C[C]=O	372.1
C-H	[CH2]C#CC(O)=CC(=O)CCC=C + hydrogen atom, [H]	371.4
C-H	C=C[CH]CC(=O)C=C(O)C#CC + hydrogen atom, [H]	358.4
C-C	allyl radical, [CH2]C=C + [CH2]C(=O)C=C(O)C#CC	288.6

**OB(O)C#CCOc1ccccc1**

bond	radicals formed	bond dissociation enthalpy (kJ/mol)
B-O	hydroxyl radical, [OH] + O[B]C#CCOc1ccccc1	622.6
C-B	O[B]O + [C]#CCOc1ccccc1	607.2
C-C	[C]#CB(O)O + [CH2]Oc1ccccc1	500.8
O-H	[O]B(O)C#CCOc1ccccc1 + hydrogen atom, [H]	490.8
C-H	OB(O)C#CCOc1cc[c]cc1 + hydrogen atom, [H]	475.8
C-H	OB(O)C#CCOc1[c]cccc1 + hydrogen atom, [H]	471.1
C-H	OB(O)C#CCOc1c[c]ccc1 + hydrogen atom, [H]	470.9
C-O	[O]CC#CB(O)O + phenyl radical, [c]1ccccc1	428.1
C-H	OB(O)C#C[CH]Oc1ccccc1 + hydrogen atom, [H]	353.2
C-O	[CH2]C#CB(O)O + phenoxy radical, [O]c1ccccc1	217.8

**C#CCN=CC[N+](=O)[O-]**

bond	radicals formed	bond dissociation enthalpy (kJ/mol)
C-H	[C]#CCN=CC[N+](=O)[O-] + hydrogen atom, [H]	559.4
C-C	[C]#C + [CH2]N=CC[N+](=O)[O-]	460.0
C-H	C#CCN=[C]C[N+](=O)[O-] + hydrogen atom, [H]	415.2
C-H	C#CCN=C[CH][N+](=O)[O-] + hydrogen atom, [H]	371.9
C-C	[CH]=NCC#C + [CH2][N+](=O)[O-]	370.3
C-H	C#C[CH]N=CC[N+](=O)[O-] + hydrogen atom, [H]	333.7
C-N	C#C[CH2] + [N]=CC[N+](=O)[O-]	265.2
C-N	C#CCN=C[CH2] + O=[N+][O-]	199.7

**CSCN(C)C(C)=O**

bond	radicals formed	bond dissociation enthalpy (kJ/mol)
C-H	[CH2]C(=O)N(C)CSC + hydrogen atom, [H]	413.3
C-H	[CH2]SCN(C)C(C)=O + hydrogen atom, [H]	393.9
C-H	[CH2]N(CSC)C(C)=O + hydrogen atom, [H]	388.8
C-H	CS[CH]N(C)C(C)=O + hydrogen atom, [H]	383.3
C-N	C[N]CSC + acetyl radical, C[C]=O	381.4
C-N	CSC[N]C(C)=O + methyl radical, [CH3]	373.4
C-C	CSCN(C)[C]=O + methyl radical, [CH3]	360.3
C-N	[CH2]SC + C[N]C(C)=O	348.8
C-S	methyl radical, [CH3] + CC(=O)N(C)C[S]	312.9
C-S	C[S] + [CH2]N(C)C(C)=O	276.8

**C[Si](C)(C)C(O)CCl**

bond	radicals formed	bond dissociation enthalpy (kJ/mol)
C-H	[CH2][Si](C)(C)C(O)CCl + hydrogen atom, [H]	422.5
C-H	C[Si](C)(C)C(O)[CH]Cl + hydrogen atom, [H]	408.9
O-H	C[Si](C)(C)C([O])CCl + hydrogen atom, [H]	407.8
C-Si	methyl radical, [CH3] + C[Si](C)C(O)CCl	389.8
C-O	C[Si](C)(C)[CH]CCl + hydroxyl radical, [OH]	377.9
C-H	C[Si](C)(C)[C](O)CCl + hydrogen atom, [H]	370.6
C-Cl	[CH2]C(O)[Si](C)(C)C + chlorine atom, [Cl]	352.2
C-Si	C[Si](C)C + O[CH]CCl	344.9
C-C	C[Si](C)(C)[CH]O + [CH2]Cl	342.9